## Torsional energies, calculated (isolated molecules, the rest relaxed at each angle, atoms numbered as in the SMILES, hydrogens last, ±0.004 eV)

### Nc1cccc(CCl)c1

C5-C6-C7-Cl8 angle (degrees): torsional energy (eV)
- 0: 0.061
- 30: 0.045
- 60: 0.018
- 90: 0.000
- 120: 0.006
- 150: 0.026
- 180: 0.044
- 210: 0.026
- 240: 0.006
- 270: 0.000
- 300: 0.018
- 330: 0.045

### FCc1cccc(CCl)c1

C6-C7-C8-Cl9 angle (degrees): torsional energy (eV)
- 0: 0.042
- 30: 0.031
- 60: 0.010
- 90: 0.000
- 120: 0.013
- 150: 0.042
- 180: 0.062
- 210: 0.042
- 240: 0.013
- 270: 0.000
- 300: 0.010
- 330: 0.031